Bonds broken and formed (computed, isolated molecules, 298.15 K, bond dissociation enthalpies in kJ/mol, from a machine-learned potential, ±2 kJ/mol):

CCCNC(=O)C(N)C#N + [H][H] -> N + CCCNC(=O)CC#N; broken N-C in CCCNC(=O)C(N)C#N 314, H-H in [H][H] 435; formed N-H in N 449, C-H in CCCNC(=O)CC#N 383; ΔH 749 - 832 = -83 kJ/mol

FCCCc1ccccc1 + F -> FCCCc1cccc(F)c1 + [H][H]; broken C-H in FCCCc1ccccc1 471, F-H in F 570; formed C-F in FCCCc1cccc(F)c1 529, H-H in [H][H] 435; ΔH 1041 - 964 = 77 kJ/mol

C#CC1CCCC1SC + O -> C#CO + CSC1CCCC1; broken C-C in C#CC1CCCC1SC 509, O-H in O 496; formed C-O in C#CO 512, C-H in CSC1CCCC1 402; ΔH 1005 - 914 = 91 kJ/mol

CSCC(=O)OCBr + Cl -> ClCBr + CSCC(=O)O; broken C-O in CSCC(=O)OCBr 352, Cl-H in Cl 431; formed C-Cl in ClCBr 333, O-H in CSCC(=O)O 446; ΔH 783 - 779 = 4 kJ/mol